**Bonds broken and formed, calculated (gas phase, 298.15 K, bond dissociation enthalpies in kJ/mol, machine-learned potential, ±2 kJ/mol)**

CCc1cscn1 + ClCl → ClCc1cscn1 + CCl: ΔH -76.8 kJ/mol
  broken: C-C in CCc1cscn1 329.6, Cl-Cl in ClCl 242.0
  formed: C-Cl in ClCc1cscn1 298.7, C-Cl in CCl 349.7

CC(=O)NCCCCC(F)(F)F + O → CC(=O)NCO + CCCC(F)(F)F: ΔH 32.3 kJ/mol
  broken: C-C in CC(=O)NCCCCC(F)(F)F 351.3, O-H in O 496.4
  formed: C-O in CC(=O)NCO 389.3, C-H in CCCC(F)(F)F 426.1